**Computed bond lengths and angles of COC(=O)c1nc(NC(F)(F)F)c(Cl)o1 (gas phase, atoms numbered as in the SMILES, hydrogens last)**

bond: length (Å)
- C1-O2: 1.435
- O2-C3: 1.329
- C3=O4: 1.202
- C3-C5: 1.482
- C5:N6: 1.296
- N6:C7: 1.374
- C7-N8: 1.391
- N8-C9: 1.404
- C9-F10: 1.330
- C9-F11: 1.331
- C9-F12: 1.339
- C7:C13: 1.361
- C13-Cl14: 1.682
- C13:O15: 1.363
- O15:C5: 1.344
- C1-H16: 1.086
- C1-H17: 1.083
- C1-H18: 1.086
- N8-H19: 1.008

angle: value (degrees)
- C1-O2-C3: 113.9
- O2-C3-O4: 126.0
- O2-C3-C5: 110.9
- O4-C3-C5: 123.1
- C3-C5-N6: 128.9
- C3-C5-O15: 116.5
- N6-C5-O15: 114.6
- C5-N6-C7: 104.5
- N6-C7-N8: 118.2
- N6-C7-C13: 108.7
- N8-C7-C13: 133.0
- C7-N8-C9: 121.9
- N8-C9-F10: 108.3
- N8-C9-F11: 112.0